# Computed tautomeric equilibria (isolated molecules, 298.15 K, from a machine-learned potential, ±0.5 kcal/mol)

tautomer A: tautomer B; ΔH (A to B) (kcal/mol); ΔG (A to B) (kcal/mol); B at equilibrium (%)
C#Cc1nc2ccc(Br)cc2[nH]1: C#Cc1nc2cc(Br)ccc2[nH]1; 0.1; 0.1; 44